## Conformers, calculated (gas phase, atoms numbered as in the SMILES, hydrogens last, machine-learned potential, ±0.004 eV)

### O=[N+]([O-])C/C(Cc1ccccc1)=N/O

conformer	shape	relative energy (eV)
1	O1-N2-C4-C5 -94°; N2-C4-C5-C6 -66°; C4-C5-C6-C7 -68°; C5-C6-C7-C8 103°; C5-N13-O14-H24 178°	0.000
2	O1-N2-C4-C5 -104°; N2-C4-C5-C6 -70°; C4-C5-C6-C7 -62°; C5-C6-C7-C8 -71°; C5-N13-O14-H24 179°	0.004
3	O1-N2-C4-C5 -104°; N2-C4-C5-C6 55°; C4-C5-C6-C7 -87°; C5-C6-C7-C8 119°; C5-N13-O14-H24 178°	0.054

### O=[N+]([O-])C/C(O)=N/O

conformer	shape	relative energy (eV)
1	O1-N2-C4-C5 -157°; N2-C4-C5-O6 69°; C4-C5-O6-H11 -178°; C5-N7-O8-H12 -178°; hydrogen bond O6-H···O8 2.00 Å	0.000
2	O1-N2-C4-C5 -128°; N2-C4-C5-O6 -55°; C4-C5-O6-H11 19°; C5-N7-O8-H12 -180°; hydrogen bond O6-H···O3 1.94 Å	0.152
3	O1-N2-C4-C5 -136°; N2-C4-C5-O6 -57°; C4-C5-O6-H11 28°; C5-N7-O8-H12 3°; hydrogen bond O6-H···O3 1.91 Å	0.176